## Isomers of C16H20N6, computed (gas phase, 298.15 K, from a machine-learned potential, ±1.3 kJ/mol)

{"isomer": "CC(C)(C/N=C\\[C@H]1CCc2nncnc2C1)c1ccnnc1", "delta_h_relative_to_the_lowest_isomer_listed_kj_per_mol": 17}
{"isomer": "CC(C)(C/N=C/[C@H]1CCc2nncnc2C1)c1ccnnc1", "delta_h_relative_to_the_lowest_isomer_listed_kj_per_mol": 0}